Calculated isomers of C6H9FO4S (isolated molecules, 298.15 K, from a machine-learned potential, ±0.9 kJ/mol)

{"isomer": "CS(=O)(=O)C(=O)/C=C/[C@@H](O)CF", "enthalpy_above_the_lowest_of_these_kj_per_mol": 0}
{"isomer": "CS(=O)(=O)C(=O)/C=C\\[C@@H](O)CF", "enthalpy_above_the_lowest_of_these_kj_per_mol": 5}